Geometry and vibrations of CS(=O)(=O)c1nc(C(F)(F)F)co1, C5H4F3NO3S, computed (gas phase, Å, at the energy minimum)

Harmonic vibrations (cm^-1): 21, 42, 91, 97, 154, 194, 195, 252, 302, 311, 370, 407, 429, 452, 514, 554, 565, 600, 692, 741, 756, 785, 833, 949, 976, 981, 991, 1129, 1148, 1190, 1210, 1214, 1241, 1332, 1361, 1387, 1402, 1452, 1457, 1569, 1652, 3068, 3174, 3194, 3311
Zero-point energy: 268 kJ/mol
Entropy at 298.15 K (vibrations below 60 cm^-1 counted as 60): 456.4 J/(mol K)
Rotational constants (GHz): 1.756, 0.364, 0.340

17
C5H4F3NO3S
C 1.0348 -0.0866 1.2321
C -2.3467 -0.0739 -1.4858
F 0.6184 -1.6189 2.9433
O -0.7440 1.6919 -2.5453
O 1.5605 0.4292 -0.8284
O -0.3506 -0.7054 -3.0428
F 2.3094 -0.2943 3.1543
C 2.0624 0.2493 0.4242
C 1.0602 -0.3882 2.6891
C 0.2442 0.1857 -0.6891
S -0.7686 0.3226 -2.1462
H -2.3219 -1.0798 -1.0797
N -0.1422 -0.1253 0.4997
H -3.0210 -0.0140 -2.3379
H 3.1168 0.3916 0.5608
H -2.6114 0.6565 -0.7283
F 0.2999 0.4597 3.3801